## Enthalpies of isomers of C13H13ClO3 (computed, isolated molecules, 298.15 K, ±0.3 kcal/mol)

{"isomer": "CC(=O)C[C@H]1COC(=O)[C@@H]1c1ccc(Cl)cc1", "enthalpy_above_the_lowest_of_these_kcal_per_mol": 0.0}
{"isomer": "CC(=O)C[C@H]1COC(=O)[C@H]1c1ccc(Cl)cc1", "enthalpy_above_the_lowest_of_these_kcal_per_mol": 0.0}